Calculated effects of one substituent (gas phase, 298.15 K, ±0.02 eV)

Bond dissociation enthalpy:

substituent,molecule,product,bond dissociation enthalpy (eV)
H,OCc1ccccn1,OCc1[c]cccn1 + [H],4.910
tert-butyl,CC(C)(C)c1cccc(CO)n1,CC(C)(C)c1cc[c]c(CO)n1 + [H],4.926
benzyl,OCc1cccc(Cc2ccccc2)n1,OCc1[c]ccc(Cc2ccccc2)n1 + [H],4.926
acetyl,CC(=O)c1cccc(CO)n1,CC(=O)c1cc[c]c(CO)n1 + [H],4.927
vinyl,C=Cc1cccc(CO)n1,C=Cc1cc[c]c(CO)n1 + [H],4.931
methylsulfonyl,CS(=O)(=O)c1cccc(CO)n1,CS(=O)(=O)c1cc[c]c(CO)n1 + [H],4.937
trifluoromethyl,OCc1cccc(C(F)(F)F)n1,OCc1[c]ccc(C(F)(F)F)n1 + [H],4.939
mercapto,OCc1cccc(S)n1,OCc1[c]ccc(S)n1 + [H],4.954
chloro,OCc1cccc(Cl)n1,OCc1[c]ccc(Cl)n1 + [H],4.958
nitro,O=[N+]([O-])c1cccc(CO)n1,O=[N+]([O-])c1cc[c]c(CO)n1 + [H],4.959
acetoxy,CC(=O)Oc1cccc(CO)n1,CC(=O)Oc1cc[c]c(CO)n1 + [H],4.960
amino,Nc1cccc(CO)n1,Nc1cc[c]c(CO)n1 + [H],4.973

substituent,molecule,product,bond dissociation enthalpy (eV)
dimethylamino,CN(C)c1cccc(C(=O)O)n1,CN(C)c1[c]ccc(C(=O)O)n1 + [H],4.862
tert-butyl,CC(C)(C)c1cccc(C(=O)O)n1,CC(C)(C)c1[c]ccc(C(=O)O)n1 + [H],4.885
ethyl,CCc1cccc(C(=O)O)n1,CCc1[c]ccc(C(=O)O)n1 + [H],4.930
cyclopropyl,O=C(O)c1cccc(C2CC2)n1,O=C(O)c1cc[c]c(C2CC2)n1 + [H],4.938
aminomethyl,NCc1cccc(C(=O)O)n1,NCc1[c]ccc(C(=O)O)n1 + [H],4.960
acetoxy,CC(=O)Oc1cccc(C(=O)O)n1,CC(=O)Oc1[c]ccc(C(=O)O)n1 + [H],4.965
acetamido,CC(=O)Nc1cccc(C(=O)O)n1,CC(=O)Nc1[c]ccc(C(=O)O)n1 + [H],4.972
ethynyl,C#Cc1cccc(C(=O)O)n1,C#Cc1[c]ccc(C(=O)O)n1 + [H],4.981
chloro,O=C(O)c1cccc(Cl)n1,O=C(O)c1cc[c]c(Cl)n1 + [H],5.007
hydroxy,O=C(O)c1cccc(O)n1,O=C(O)c1cc[c]c(O)n1 + [H],5.021
formyl,O=Cc1cccc(C(=O)O)n1,O=Cc1[c]ccc(C(=O)O)n1 + [H],5.034
fluoro,O=C(O)c1cccc(F)n1,O=C(O)c1cc[c]c(F)n1 + [H],5.035

Deprotonation enthalpy:

substituent,molecule,product,deprotonation enthalpy (eV)
nitro,O=C(NCCO)OC[N+](=O)[O-],O=C(NCCO)O[CH-][N+](=O)[O-],14.945
acetyl,CC(=O)COC(=O)NCCO,CC(=O)[CH-]OC(=O)NCCO,14.995
formyl,O=CCOC(=O)NCCO,O=C[CH-]OC(=O)NCCO,15.055
carboxy,O=C(O)COC(=O)NCCO,O=C(O)[CH-]OC(=O)NCCO,15.416
methylsulfonyl,CS(=O)(=O)COC(=O)NCCO,CS(=O)(=O)[CH-]OC(=O)NCCO,15.480
methoxycarbonyl,COC(=O)COC(=O)NCCO,COC(=O)[CH-]OC(=O)NCCO,15.580
carbamoyl,NC(=O)COC(=O)NCCO,NC(=O)[CH-]OC(=O)NCCO,15.679
cyano,N#CCOC(=O)NCCO,N#C[CH-]OC(=O)NCCO,15.733